**Computed reaction energies (gas phase, 298.15 K, machine-learned potential, ±1.1 kcal/mol)**

reaction: ΔH (kcal/mol)
- O=S(=O)(NC1COCC2OCCCCC12)C1CCCCC1 + ClCl ⇌ O=S(=O)(NC1COCC2OCC(Cl)CCC12)C1CCCCC1 + Cl: -26.9
- O=S(=O)(NC1COCC2OCCCCC12)C1CCCCC1 + ClCl ⇌ O=S(=O)(NC1COCC2OCCCCC12)C1(Cl)CCCCC1 + Cl: -21.1
- O=S(=O)(NC1NC2CCCCC2S1)c1nnon1 + ClCl ⇌ O=S(=O)(NC1NC2CCC(Cl)CC2S1)c1nnon1 + Cl: -26.8
- O=S(=O)(NC1NC2CCCCC2S1)c1nnon1 + ClCl ⇌ O=S(=O)(NC1(Cl)NC2CCCCC2S1)c1nnon1 + Cl: -25.1